Electron affinities of radicals, calculated (gas phase, 298.15 K, ±0.5 kcal/mol)

| radical | anion | electron affinity (kcal/mol) |
| --- | --- | --- |
| [NH]C(O)(CCN)c1ccc(N)cc1 | [NH-]C(O)(CCN)c1ccc(N)cc1 | 37.1 |
| [NH]c1ccc(C(N)(O)CCN)cc1 | [NH-]c1ccc(C(N)(O)CCN)cc1 | 39.8 |
| CC(=O)C(O)C(=O)O[CH]C#N | CC(=O)C(O)C(=O)O[CH-]C#N | 50.7 |
| C=CN1CCC([O])CC1 | C=CN1CCC([O-])CC1 | 51.0 |
| [CH2]C(=O)c1ccc2ccc(C(F)(F)F)nc2c1 | [CH2-]C(=O)c1ccc2ccc(C(F)(F)F)nc2c1 | 55.9 |
| CC(=O)[C](O)C(=O)OCC#N | CC(=O)[C-](O)C(=O)OCC#N | 60.3 |
| NCCC(N)([O])c1ccc(N)cc1 | NCCC(N)([O-])c1ccc(N)cc1 | 60.9 |
| [CH2]C(=O)NC#Cn1cnnn1 | [CH2-]C(=O)NC#Cn1cnnn1 | 61.4 |
| CN(C)C1CN(C([NH])=O)CCO1 | CN(C)C1CN(C([NH-])=O)CCO1 | 64.3 |
| NC(=O)C1[CH]C(=O)OC1=O | NC(=O)C1[CH-]C(=O)OC1=O | 65.3 |
| [CH2]C(=O)C(O)C(=O)OCC#N | [CH2-]C(=O)C(O)C(=O)OCC#N | 65.8 |
| NC(=O)c1cccc(NC(=O)[CH]C(F)(F)F)c1 | NC(=O)c1cccc(NC(=O)[CH-]C(F)(F)F)c1 | 71.2 |
| CC(=O)C([O])C(=O)OCC#N | CC(=O)C([O-])C(=O)OCC#N | 72.1 |
| [NH]C(=O)c1cccc(NC(=O)CC(F)(F)F)c1 | [NH-]C(=O)c1cccc(NC(=O)CC(F)(F)F)c1 | 75.7 |
| NC(=O)[C]1CC(=O)OC1=O | NC(=O)[C-]1CC(=O)OC1=O | 77.1 |
| NC(=O)c1cccc([N]C(=O)CC(F)(F)F)c1 | NC(=O)c1cccc([N-]C(=O)CC(F)(F)F)c1 | 77.8 |
| CC(=O)[N]C#Cn1cnnn1 | CC(=O)[N-]C#Cn1cnnn1 | 81.2 |
| [NH]C(=O)C1CC(=O)OC1=O | [NH-]C(=O)C1CC(=O)OC1=O | 85.6 |